Calculated conformers (gas phase, atoms numbered as in the SMILES, hydrogens last, ±0.4 kJ/mol)

C[Si](C)(CC(F)F)c1nnn(C#N)n1

| conformer | shape | relative energy (kJ/mol) |
| --- | --- | --- |
| 1 | C1-Si2-C4-C5 -65°; Si2-C4-C5-F6 59°; C1-Si2-C8-N9 61° | 0.0 |
| 2 | C1-Si2-C4-C5 41°; Si2-C4-C5-F6 -69°; C1-Si2-C8-N9 -169° | 0.1 |
| 3 | C1-Si2-C4-C5 64°; Si2-C4-C5-F6 -55°; C1-Si2-C8-N9 -132° | 0.3 |
| 4 | C1-Si2-C4-C5 59°; Si2-C4-C5-F6 -175°; C1-Si2-C8-N9 60° | 0.5 |
| 5 | C1-Si2-C4-C5 -64°; Si2-C4-C5-F6 59°; C1-Si2-C8-N9 -120° | 0.7 |

C[Si](C)(CC(F)F)c1nnn(CN)n1

| conformer | shape | relative energy (kJ/mol) |
| --- | --- | --- |
| 1 | C1-Si2-C4-C5 72°; Si2-C4-C5-F6 -55°; C1-Si2-C8-N9 -148°; N10-N11-C12-N13 -102°; N11-C12-N13-H26 61° | 0.0 |
| 2 | C1-Si2-C4-C5 -52°; Si2-C4-C5-F6 -52°; C1-Si2-C8-N9 -90°; N10-N11-C12-N13 -94°; N11-C12-N13-H26 -60° | 2.4 |
| 3 | C1-Si2-C4-C5 42°; Si2-C4-C5-F6 49°; C1-Si2-C8-N9 -178°; N10-N11-C12-N13 96°; N11-C12-N13-H26 60° | 3.1 |
| 4 | C1-Si2-C4-C5 41°; Si2-C4-C5-F6 48°; C1-Si2-C8-N9 -172°; N10-N11-C12-N13 -101°; N11-C12-N13-H26 61° | 3.9 |
| 5 | C1-Si2-C4-C5 -46°; Si2-C4-C5-F6 -173°; C1-Si2-C8-N9 -150°; N10-N11-C12-N13 -100°; N11-C12-N13-H26 -60° | 4.2 |

C[Si](C)(CC(N)=O)C1(O)CCCCC1

| conformer | shape | relative energy (kJ/mol) |
| --- | --- | --- |
| 1 | C1-Si2-C4-C5 -73°; Si2-C4-C5-N6 100°; C4-C5-N6-H23 178°; C1-Si2-C8-O9 156°; Si2-C8-O9-H25 -69°; Si2 on C8 equatorial; O9 on C8 axial; hydrogen bond O9-H···O7 1.92 Å | 0.0 |
| 2 | C1-Si2-C4-C5 -64°; Si2-C4-C5-N6 -94°; C4-C5-N6-H23 169°; C1-Si2-C8-O9 158°; Si2-C8-O9-H25 166°; Si2 on C8 equatorial; O9 on C8 axial; hydrogen bond N6-H···O9 2.22 Å | 8.3 |
| 3 | C1-Si2-C4-C5 166°; Si2-C4-C5-N6 -103°; C4-C5-N6-H23 -171°; C1-Si2-C8-O9 -76°; Si2-C8-O9-H25 -76°; Si2 on C8 equatorial; O9 on C8 axial | 11.5 |
| 4 | C1-Si2-C4-C5 78°; Si2-C4-C5-N6 106°; C4-C5-N6-H23 8°; C1-Si2-C8-O9 177°; Si2-C8-O9-H25 177°; Si2 on C8 equatorial; O9 on C8 axial | 14.7 |
| 5 | C1-Si2-C4-C5 -173°; Si2-C4-C5-N6 -86°; C4-C5-N6-H23 -16°; C1-Si2-C8-O9 -50°; Si2-C8-O9-H25 -83°; Si2 on C8 equatorial; O9 on C8 axial | 17.2 |

C[Si](C)(CC(N)=O)[C@]12CCNC[C@H](C=O)[C@H]1CCN2

| conformer | shape | relative energy (kJ/mol) |
| --- | --- | --- |
| 1 | C1-Si2-C4-C5 51°; Si2-C4-C5-N6 118°; C4-C5-N6-H28 -173°; C1-Si2-C8-C9 -65°; C12-C13-C14-O15 -146°; hydrogen bond N6-H···O15 2.05 Å | 0.0 |
| 2 | C1-Si2-C4-C5 -75°; Si2-C4-C5-N6 -140°; C4-C5-N6-H28 -11°; C1-Si2-C8-C9 -84°; C12-C13-C14-O15 -153° | 8.7 |
| 3 | C1-Si2-C4-C5 60°; Si2-C4-C5-N6 -69°; C4-C5-N6-H28 170°; C1-Si2-C8-C9 47°; C12-C13-C14-O15 -149° | 12.3 |
| 4 | C1-Si2-C4-C5 -54°; Si2-C4-C5-N6 -163°; C4-C5-N6-H28 -177°; C1-Si2-C8-C9 -41°; C12-C13-C14-O15 -113°; hydrogen bond N19-H···O7 2.18 Å | 18.6 |
| 5 | C1-Si2-C4-C5 -48°; Si2-C4-C5-N6 103°; C4-C5-N6-H28 179°; C1-Si2-C8-C9 -171°; C12-C13-C14-O15 110° | 19.9 |

C[Si](C)(CC(N)=O)[C@]12CCNC[C@H](C=O)[C@@H]1CCN2

| conformer | shape | relative energy (kJ/mol) |
| --- | --- | --- |
| 1 | C1-Si2-C4-C5 -81°; Si2-C4-C5-N6 -104°; C4-C5-N6-H28 171°; C1-Si2-C8-C9 -57°; C12-C13-C14-O15 -4°; hydrogen bond N6-H···O15 2.18 Å | 0.0 |
| 2 | C1-Si2-C4-C5 128°; Si2-C4-C5-N6 81°; C4-C5-N6-H28 -19°; C1-Si2-C8-C9 58°; C12-C13-C14-O15 -12°; hydrogen bond N6-H···N19 2.13 Å | 9.0 |
| 3 | C1-Si2-C4-C5 162°; Si2-C4-C5-N6 -79°; C4-C5-N6-H28 163°; C1-Si2-C8-C9 -52°; C12-C13-C14-O15 -8° | 10.0 |
| 4 | C1-Si2-C4-C5 50°; Si2-C4-C5-N6 -79°; C4-C5-N6-H28 11°; C1-Si2-C8-C9 -45°; C12-C13-C14-O15 -103° | 11.7 |
| 5 | C1-Si2-C4-C5 -59°; Si2-C4-C5-N6 75°; C4-C5-N6-H28 -164°; C1-Si2-C8-C9 -168°; C12-C13-C14-O15 -139° | 12.6 |

C[Si](C)(CC(N)=O)[C@]12CCNC[C@@H](C=O)[C@H]1CCN2

| conformer | shape | relative energy (kJ/mol) |
| --- | --- | --- |
| 1 | C1-Si2-C4-C5 173°; Si2-C4-C5-N6 -133°; C4-C5-N6-H28 -177°; C1-Si2-C8-C9 -58°; C12-C13-C14-O15 -1° | 0.0 |
| 2 | C1-Si2-C4-C5 -81°; Si2-C4-C5-N6 -107°; C4-C5-N6-H28 177°; C1-Si2-C8-C9 -46°; C12-C13-C14-O15 160° | 3.0 |
| 3 | C1-Si2-C4-C5 -72°; Si2-C4-C5-N6 -110°; C4-C5-N6-H28 -175°; C1-Si2-C8-C9 72°; C12-C13-C14-O15 132° | 5.2 |
| 4 | C1-Si2-C4-C5 -171°; Si2-C4-C5-N6 124°; C4-C5-N6-H28 -169°; C1-Si2-C8-C9 59°; C12-C13-C14-O15 5° | 5.7 |
| 5 | C1-Si2-C4-C5 173°; Si2-C4-C5-N6 117°; C4-C5-N6-H28 -166°; C1-Si2-C8-C9 -74°; C12-C13-C14-O15 127° | 14.5 |